Computed conformers (gas phase, atoms numbered as in the SMILES, hydrogens last, ±0.004 eV)

O=C(C[C@H](O)S)C[N+](=O)[O-]

conformer,shape,energy above the lowest (eV)
1,O1-C2-C3-C4 -73°; C2-C3-C4-O5 -58°; C3-C4-O5-H14 -173°; C3-C4-S6-H15 56°; O1-C2-C7-N8 -133°,0.000
2,O1-C2-C3-C4 27°; C2-C3-C4-O5 -167°; C3-C4-O5-H14 -173°; C3-C4-S6-H15 62°; O1-C2-C7-N8 166°,0.032
3,O1-C2-C3-C4 -78°; C2-C3-C4-O5 -57°; C3-C4-O5-H14 -173°; C3-C4-S6-H15 56°; O1-C2-C7-N8 -106°,0.038
4,O1-C2-C3-C4 -119°; C2-C3-C4-O5 172°; C3-C4-O5-H14 -177°; C3-C4-S6-H15 49°; O1-C2-C7-N8 -144°,0.046

CNS(=O)(=O)c1cccc([N+](=O)[O-])c1

conformer,shape,energy above the lowest (eV)
1,C1-N2-S3-O4 -27°; N2-S3-C6-C7 -114°; C9-C10-N11-O12 179°,0.000
2,C1-N2-S3-O4 157°; N2-S3-C6-C7 -82°; C9-C10-N11-O12 179°,0.001

O=C(Nc1ccccc1)[C@H](F)C(=O)N[C@]12CNCN[C@@H]1COC2

conformer,shape,energy above the lowest (eV)
1,O1-C2-N3-C4 1°; C2-N3-C4-C5 -174°; O1-C2-C10-F11 -175°; C2-C10-C12-O13 127°; C10-C12-N14-C15 175°; N14 on C15 axial; C23 on C15 equatorial; C21 on C20 equatorial; hydrogen bond N14-H···O1 2.02 Å,0.000
2,O1-C2-N3-C4 1°; C2-N3-C4-C5 173°; O1-C2-C10-F11 -14°; C2-C10-C12-O13 -63°; C10-C12-N14-C15 172°; N14 on C15 axial; C23 on C15 equatorial; C21 on C20 equatorial; hydrogen bond N3-H···O13 1.94 Å,0.055
3,O1-C2-N3-C4 1°; C2-N3-C4-C5 -2°; O1-C2-C10-F11 -164°; C2-C10-C12-O13 -80°; C10-C12-N14-C15 173°; N14 on C15 axial; C23 on C15 equatorial; C21 on C20 equatorial,0.199
4,O1-C2-N3-C4 2°; C2-N3-C4-C5 175°; O1-C2-C10-F11 -11°; C2-C10-C12-O13 -65°; C10-C12-N14-C15 180°; hydrogen bond N3-H···O13 1.97 Å,0.207
5,O1-C2-N3-C4 2°; C2-N3-C4-C5 -8°; O1-C2-C10-F11 -13°; C2-C10-C12-O13 -71°; C10-C12-N14-C15 -171°; N14 on C15 axial; C23 on C15 equatorial; C21 on C20 equatorial; hydrogen bond N3-H···O13 1.96 Å,0.207

O=C(Nc1ccccc1)[C@H](F)C(=O)N[C@@]12CNCN[C@H]1COC2

conformer,shape,energy above the lowest (eV)
1,O1-C2-N3-C4 0°; C2-N3-C4-C5 -9°; O1-C2-C10-F11 -10°; C2-C10-C12-O13 -63°; C10-C12-N14-C15 -175°; N14 on C15 axial; C23 on C15 equatorial; C21 on C20 equatorial; hydrogen bond N3-H···O13 1.96 Å,0.000
2,O1-C2-N3-C4 1°; C2-N3-C4-C5 178°; O1-C2-C10-F11 -170°; C2-C10-C12-O13 132°; C10-C12-N14-C15 179°; N14 on C15 axial; C23 on C15 equatorial; C21 on C20 equatorial; hydrogen bond N14-H···O1 2.13 Å,0.058
3,O1-C2-N3-C4 1°; C2-N3-C4-C5 -5°; O1-C2-C10-F11 -170°; C2-C10-C12-O13 128°; C10-C12-N14-C15 179°; N14 on C15 axial; C23 on C15 equatorial; C21 on C20 equatorial; hydrogen bond N14-H···O1 2.16 Å,0.059
4,O1-C2-N3-C4 0°; C2-N3-C4-C5 174°; O1-C2-C10-F11 -12°; C2-C10-C12-O13 -61°; C10-C12-N14-C15 -175°; N14 on C15 axial; C23 on C15 equatorial; C21 on C20 equatorial; hydrogen bond N3-H···O13 1.94 Å,0.159

O=C(Nc1ccccc1)[C@H](F)C(=O)N[C@@]12CNCN[C@@H]1COC2

conformer,shape,energy above the lowest (eV)
1,O1-C2-N3-C4 0°; C2-N3-C4-C5 -7°; O1-C2-C10-F11 -11°; C2-C10-C12-O13 -64°; C10-C12-N14-C15 -178°; N14 on C15 equatorial; C23 on C15 axial; C21 on C20 equatorial; hydrogen bond N3-H···O13 1.98 Å,0.000
2,O1-C2-N3-C4 0°; C2-N3-C4-C5 177°; O1-C2-C10-F11 -10°; C2-C10-C12-O13 -66°; C10-C12-N14-C15 180°; N14 on C15 equatorial; C23 on C15 axial; C21 on C20 equatorial; hydrogen bond N3-H···O13 1.99 Å,0.006
3,O1-C2-N3-C4 1°; C2-N3-C4-C5 -6°; O1-C2-C10-F11 -8°; C2-C10-C12-O13 -65°; C10-C12-N14-C15 -179°; N14 on C15 axial; C23 on C15 equatorial; C21 on C20 axial; hydrogen bond N3-H···O13 2.00 Å,0.049
4,O1-C2-N3-C4 0°; C2-N3-C4-C5 -3°; O1-C2-C10-F11 -175°; C2-C10-C12-O13 133°; C10-C12-N14-C15 180°; hydrogen bond N14-H···O1 2.02 Å,0.089
5,O1-C2-N3-C4 0°; C2-N3-C4-C5 176°; O1-C2-C10-F11 -173°; C2-C10-C12-O13 127°; C10-C12-N14-C15 170°; N14 on C15 axial; C23 on C15 equatorial; C21 on C20 axial; hydrogen bond N14-H···O1 2.02 Å,0.115

C=CCNC(=O)NCC(C)=O

conformer,shape,energy above the lowest (eV)
1,C1-C2-C3-N4 -122°; C2-C3-N4-C5 -157°; C3-N4-C5-O6 12°; N4-C5-N7-C8 -168°; C5-N7-C8-C9 155°,0.000
2,C1-C2-C3-N4 -4°; C2-C3-N4-C5 -85°; C3-N4-C5-O6 -165°; N4-C5-N7-C8 172°; C5-N7-C8-C9 -158°,0.011
3,C1-C2-C3-N4 8°; C2-C3-N4-C5 -138°; C3-N4-C5-O6 9°; N4-C5-N7-C8 -168°; C5-N7-C8-C9 151°,0.017
4,C1-C2-C3-N4 -121°; C2-C3-N4-C5 -84°; C3-N4-C5-O6 -9°; N4-C5-N7-C8 166°; C5-N7-C8-C9 -79°,0.018
5,C1-C2-C3-N4 -120°; C2-C3-N4-C5 -91°; C3-N4-C5-O6 -14°; N4-C5-N7-C8 -165°; C5-N7-C8-C9 76°,0.033